## Geometry, calculated (isolated molecules, Å, at the energy minimum)

### O[C@H](CC(F)F)[C@H](O)c1ccncc1, C9H11F2NO2

Rotational constants (GHz): 0.954, 0.417, 0.343

25
C9H11F2NO2
H 1.8282 -0.1556 1.7942
C 0.1939 -0.1845 3.1878
C 0.1182 2.4442 -2.0209
H 1.6780 1.4299 -1.0163
C -1.8261 -0.9186 2.4436
H 0.4442 -3.0162 -0.5395
H 0.2004 1.6646 -0.0617
C 0.5880 1.4000 -1.0450
C 0.7803 -0.3813 1.9426
N -1.0880 -0.4435 3.4512
H -2.8632 -1.1250 2.6733
H 0.4364 2.2687 -3.0449
F 0.5737 3.6660 -1.6324
C 0.5790 -1.0653 -0.4766
O 0.6746 -0.2419 -2.7325
C -1.3354 -1.1485 1.1646
O 0.1398 -2.2808 -1.0749
C 0.0029 -0.8717 0.8997
H 0.4818 -1.1623 -2.9350
H 0.7819 0.1961 4.0129
C 0.1280 0.0169 -1.4531
H -0.9667 -0.0113 -1.4947
H 1.6728 -1.0432 -0.4255
H -1.9801 -1.5440 0.3926
F -1.2427 2.5072 -2.0097

### O[C@@H](CC(F)F)[C@H](O)c1ccncc1, C9H11F2NO2

Rotational constants (GHz): 1.130, 0.416, 0.354

25
C9H11F2NO2
F -1.9050 1.9277 -2.7223
C 1.1231 0.2640 2.9892
H -1.4422 0.1446 -0.0111
H -0.0296 1.1673 -3.1464
H -0.0548 -2.5719 0.7658
H -0.3504 -2.6092 3.2340
N 0.5249 -0.7822 3.5660
H 1.8373 1.2470 1.2245
C 0.2275 0.5829 -1.3008
H -3.1674 1.4060 -1.2783
H 0.5348 1.5308 -0.8501
F -1.7334 2.6330 -0.6627
H 1.4508 1.0513 3.6558
C 0.1248 -1.7629 2.7546
C 1.3355 0.3746 1.6222
C -2.0991 1.5614 -1.4129
O 0.5555 0.5626 -2.6846
H 0.7912 -1.6114 -2.2595
C 1.0795 -0.5386 -0.7030
C 0.9020 -0.6501 0.7846
C 0.2851 -1.7469 1.3726
H -1.6038 -0.4922 -1.6465
O 0.7523 -1.7696 -1.3110
H 2.1230 -0.2809 -0.9156
C -1.2614 0.3626 -1.0645

### Nc1nccnc1Oc1ccc2ccc(CO)cc2c1Cl, C15H12ClN3O2

Rotational constants (GHz): 0.659, 0.148, 0.139

33
C15H12ClN3O2
H -5.2539 -1.2347 -0.3017
C -1.1416 0.5281 0.5760
H 4.4082 -2.6107 -3.3067
O -5.7288 -0.4867 0.0667
N 4.5883 1.4396 -1.6164
H 3.9963 2.1514 -1.2259
H 0.1445 -0.3491 3.6275
Cl 0.1229 1.2095 -1.7475
C -3.5692 0.4826 0.6186
C 2.9447 -0.1820 -0.9058
C -4.8991 0.6590 -0.0606
C -3.5322 0.0805 1.9767
H -4.4641 -0.0988 2.4951
H -5.4579 1.4685 0.4075
C 4.0362 0.1923 -1.7334
N 2.4035 -1.3602 -0.9243
C 0.1350 -0.0467 2.5893
H 2.4975 -3.2350 -1.8153
H 5.1654 1.7168 -2.3912
C 0.0945 0.7330 -0.0906
C 1.2836 0.5441 0.5676
N 4.5434 -0.6749 -2.5849
C -2.3965 0.6961 -0.0609
C -1.1083 0.1289 1.9378
H 2.2707 0.0214 2.3927
C 2.9378 -2.2498 -1.7923
C -2.3351 -0.0896 2.6153
H -2.3038 -0.3959 3.6526
H -4.7448 0.9210 -1.1104
O 2.4850 0.7945 -0.0667
C 3.9881 -1.9036 -2.6063
H -2.4208 0.9949 -1.0998
C 1.3101 0.1556 1.9174

### COCc1nccc([N+](=O)[O-])n1, C6H7N3O3

Rotational constants (GHz): 1.600, 0.659, 0.499

19
C6H7N3O3
C -0.0715 -0.6493 -1.5415
C -0.9059 2.0512 1.7015
H -0.3954 -2.7046 -2.1010
N 0.7184 -1.5381 0.8627
H -0.3473 2.9392 1.3946
O -0.5242 1.0912 -3.0105
H -1.6745 2.3330 2.4143
C -0.0857 -2.0129 -1.3366
H -1.3729 1.6142 0.8175
H 0.3720 -3.4534 0.1972
H 1.7629 0.2841 2.2803
C 0.3370 -2.4065 -0.0720
O -0.0587 1.1309 2.3660
N 0.3015 0.2444 -0.6555
O -0.8134 -0.9471 -3.7041
C 0.6825 -0.2434 0.5322
H 1.5187 1.6263 1.1227
N -0.5050 -0.1122 -2.8642
C 1.0615 0.7531 1.5963

### Oc1nc2ccc(Cl)cc2[nH]1, C7H5ClN2O

Rotational constants (GHz): 3.275, 0.517, 0.447

16
C7H5ClN2O
C 0.2762 1.3639 -1.8392
C -0.1642 0.1850 0.5997
C 0.1865 -0.6108 -0.5049
N 0.2531 -1.9531 -0.1358
H -0.5707 2.1755 1.3744
Cl -0.2218 3.8443 -0.8940
H -0.5513 -0.5193 2.6010
H 0.4406 1.8654 -2.7808
C -0.0450 -1.9397 1.1256
H 0.1081 -3.7662 1.4033
H 0.6777 -0.6115 -2.5998
C 0.4089 -0.0151 -1.7407
N -0.3096 -0.7099 1.6468
C -0.0720 2.1252 -0.7201
O -0.1142 -2.9963 1.9370
C -0.3024 1.5624 0.5275

### C[C@H]1Sc2ccccc2[C@@H]1C(=O)CC(=O)Nc1cccs1, C16H15NO2S2

Rotational constants (GHz): 0.603, 0.117, 0.106

36
C16H15NO2S2
H 1.0109 4.8131 1.0815
S 0.3096 -5.0232 1.7737
O 0.9834 -3.2090 -0.2018
H 0.7335 1.1709 -4.8993
H 0.0716 2.5507 1.6443
H 1.5735 4.1928 -0.4721
C 0.2967 -0.9460 -0.4461
C -0.7859 2.4501 -4.0839
H 1.7192 0.6282 -2.7017
C -0.4771 -3.5451 2.1836
C 1.3567 3.9226 0.5615
C 0.8636 1.2879 -2.7606
C -0.7621 2.7209 -1.7053
C -0.3238 -5.7818 3.1783
H -0.0865 -6.8131 3.3762
C 0.7303 1.5867 -0.1748
H -1.5843 -5.2264 4.8397
C 0.3423 -2.2868 0.2717
N -0.3880 -2.3924 1.4051
C 0.3086 1.5943 -4.0010
H -0.5194 -0.9904 -1.1740
H 2.2806 3.5828 1.0330
C 0.3073 2.8251 0.6190
C 0.3159 1.8363 -1.6085
C 0.0809 0.3117 0.3669
H 1.2123 -0.8776 -1.0280
H -1.2107 2.6867 -5.0491
O -0.5764 0.3244 1.3865
C -1.0973 -4.9395 3.9210
H -2.1547 3.7171 -3.0076
C -1.1893 -3.6434 3.3482
C -1.3250 3.0282 -2.9387
H -0.8184 -1.5443 1.7510
H 1.8131 1.4375 -0.1024
H -1.7514 -2.8228 3.7678
S -1.2598 3.3741 -0.1545